Deprotonation enthalpies (calculated, isolated molecules, 298.15 K, machine-learned potential, ±0.02 eV)

CC1CC2CCNCC12

ion formed: atom; deprotonation enthalpy (eV)
CC1CC2CC[N-]CC12: N; 16.894

CSc1nc(S(C)(=O)=O)co1

[CH2-]S(=O)(=O)c1coc(SC)n1: C; 15.632

CC(C)CC(=O)Cc1ccc(Cl)cc1

CC(C)CC(=O)[CH-]c1ccc(Cl)cc1: C; 14.974
CC(C)[CH-]C(=O)Cc1ccc(Cl)cc1: C; 15.484